One bond to hydrogen stretched or pressed: calculated positions (Å) and forces (eV/Å, ±0.009); atoms in the order of the SMILES, hydrogens last

molecule,bond,relaxed length (Å),length (Å),"force on H, away from its neighbour (eV/Å)",energy above the relaxed shape (eV)
N#Cc1ccc(/C=C\C=C\C(N)=O)cc1,C9–H20,1.08,0.96,6.69,0.38
Nc1ccc(C#CCC2CCC2)cc1,C8–H19,1.09,0.96,6.27,0.36

**N#Cc1ccc(/C=C\C=C\C(N)=O)cc1**

N1: at (-0.97, -0.43, 5.90); force (0.01, -0.01, -0.04)
C2: at (-0.78, -0.65, 4.78); force (-0.01, 0.00, 0.06)
C3: at (-0.55, -0.94, 3.39); force (0.01, 0.00, -0.04)
C4: at (0.34, -0.16, 2.66); force (-0.02, -0.02, 0.01)
C5: at (0.56, -0.44, 1.32); force (-0.02, -0.01, -0.03)
C6: at (-0.11, -1.49, 0.69); force (0.00, 0.02, -0.02)
C7: at (0.09, -1.83, -0.73); force (-0.01, 0.00, 0.04)
C8: at (0.27, -0.97, -1.76); force (0.04, -0.03, -0.14)
C9: at (0.22, 0.47, -1.69); force (1.79, -2.85, -5.45)
C10: at (0.51, 1.27, -2.73); force (0.04, -0.05, -0.15)
C11: at (0.43, 2.74, -2.58); force (0.03, 0.01, -0.03)
N12: at (0.69, 3.45, -3.72); force (-0.02, -0.02, 0.04)
O13: at (0.17, 3.29, -1.52); force (-0.01, -0.02, 0.01)
C14: at (-0.97, -2.29, 1.45); force (0.00, -0.04, -0.04)
C15: at (-1.20, -2.02, 2.78); force (0.01, 0.03, 0.04)
H16: at (0.86, 0.66, 3.14); force (0.01, 0.02, 0.01)
H17: at (1.28, 0.15, 0.76); force (0.00, 0.02, -0.01)
H18: at (0.06, -2.89, -0.96); force (0.00, 0.00, 0.00)
H19: at (0.42, -1.40, -2.74); force (0.00, 0.00, 0.03)
H20: at (-0.05, 0.90, -0.88); force (-1.85, 2.93, 5.72)
H21: at (0.82, 0.85, -3.69); force (0.00, 0.02, 0.00)
H22: at (0.56, 4.44, -3.69); force (0.00, 0.01, 0.00)
H23: at (0.76, 2.99, -4.61); force (0.01, -0.01, -0.02)
H24: at (-1.48, -3.12, 0.98); force (0.00, 0.01, 0.00)
H25: at (-1.88, -2.63, 3.36); force (-0.01, 0.00, 0.00)

**Nc1ccc(C#CCC2CCC2)cc1**

N1: at (-4.20, 3.66, -0.39); force (0.02, -0.03, 0.04)
C2: at (-3.16, 2.73, -0.54); force (0.01, 0.00, 0.01)
C3: at (-2.96, 2.09, -1.76); force (0.02, -0.01, 0.02)
C4: at (-1.96, 1.13, -1.89); force (-0.02, 0.01, 0.00)
C5: at (-1.15, 0.79, -0.81); force (-0.02, 0.03, 0.03)
C6: at (-0.12, -0.20, -0.95); force (0.08, -0.07, -0.01)
C7: at (0.74, -1.04, -1.08); force (-0.15, 0.06, 0.06)
C8: at (1.80, -2.04, -1.19); force (-3.99, -1.81, 4.04)
C9: at (2.51, -2.30, 0.13); force (-0.06, -0.04, 0.11)
C10: at (1.69, -2.66, 1.38); force (0.00, 0.01, -0.01)
C11: at (2.70, -1.85, 2.22); force (0.01, -0.03, -0.03)
C12: at (3.11, -1.12, 0.92); force (0.00, 0.00, -0.01)
C13: at (-1.36, 1.44, 0.41); force (-0.01, 0.00, -0.02)
C14: at (-2.35, 2.40, 0.54); force (0.00, -0.02, -0.03)
H15: at (-4.06, 4.32, 0.35); force (0.00, 0.00, -0.01)
H16: at (-4.48, 4.11, -1.25); force (-0.01, 0.02, -0.03)
H17: at (-3.58, 2.33, -2.61); force (-0.01, 0.00, -0.02)
H18: at (-1.81, 0.64, -2.84); force (0.00, 0.00, 0.00)
H19: at (2.44, -1.76, -1.85); force (4.19, 1.87, -4.27)
H20: at (1.36, -2.97, -1.56); force (-0.07, -0.03, 0.08)
H21: at (3.28, -3.06, -0.03); force (0.01, -0.01, -0.01)
H22: at (1.55, -3.72, 1.62); force (0.00, 0.00, 0.01)
H23: at (0.72, -2.17, 1.35); force (0.02, -0.01, 0.00)
H24: at (2.31, -1.25, 3.04); force (-0.01, 0.02, 0.02)
H25: at (3.50, -2.48, 2.59); force (0.00, 0.00, 0.01)
H26: at (4.16, -0.88, 0.77); force (0.00, 0.00, 0.01)
H27: at (2.50, -0.23, 0.77); force (0.00, 0.01, 0.00)
H28: at (-0.74, 1.19, 1.26); force (0.00, 0.00, 0.00)
H29: at (-2.50, 2.89, 1.50); force (0.00, 0.01, 0.01)